**Reaction thermochemistry, calculated (gas phase, 298.15 K, ±0.03 eV)**

| reaction | reaction enthalpy (eV) | ΔG (eV) |
| --- | --- | --- |
| O=Cc1cccc(C=CC[N+](=O)[O-])c1 + hydrogen peroxide (OO) → O=C(O)c1cccc(C=CC[N+](=O)[O-])c1 + water (O) | -3.782 | -3.719 |
| C=CC(CC(C)=O)OCC=CCc1ccccc1 + hydrogen bromide (Br) → C=CC(CC(C)=O)OCC(Br)CCc1ccccc1 | -0.785 | -0.300 |
| O=C(O)C1COC(F)C1 + chlorine (ClCl) → O=C(O)C1COC(F)C1Cl + hydrogen chloride (Cl) | -1.194 | -1.151 |
| COC(=O)c1c(N)cccc1N(C)C + chlorine (ClCl) → COC(=O)c1c(N)cccc1N(C)CCl + hydrogen chloride (Cl) | -1.435 | -1.406 |
| CCCOC(=O)CSC + hydrogen peroxide (OO) → CCCOC(=O)CS(C)=O + water (O) | -2.247 | -2.159 |
| CCC=CC(=O)O + water (O) → CCC(O)CC(=O)O | -0.494 | 0.002 |
| CC(OS(C)(=O)=O)c1ccc(C(F)(F)F)cc1 + water (O) → CC(O)c1ccc(C(F)(F)F)cc1 + CS(=O)(=O)O | 0.193 | 0.076 |
| CC(O)(O)[SiH3] + chlorine (ClCl) → OC(O)([SiH3])CCl + hydrogen chloride (Cl) | -1.206 | -1.181 |